**Computed bond dissociation enthalpies of CC(O)C1(F)CC1S (isolated molecules, 298.15 K, ±1.9 kJ/mol)**

| bond | radicals formed | bond dissociation enthalpy (kJ/mol) |
| --- | --- | --- |
| C-S | CC(O)C1(F)[CH]C1 + sulfanyl radical ([SH]) | 347.3 |
| S-H | CC(O)C1(F)CC1[S] + hydrogen atom ([H]) | 348.3 |
| C-C | methyl radical ([CH3]) + O[CH]C1(F)CC1S | 362.6 |
| C-H | C[C](O)C1(F)CC1S + hydrogen atom ([H]) | 392.2 |
| C-O | C[CH]C1(F)CC1S + hydroxyl radical ([OH]) | 395.6 |
| C-C | C[CH]O + F[C]1CC1S | 409.5 |
| C-H | CC(O)C1(F)C[C]1S + hydrogen atom ([H]) | 420.9 |
| C-H | [CH2]C(O)C1(F)CC1S + hydrogen atom ([H]) | 430.2 |
| O-H | CC([O])C1(F)CC1S + hydrogen atom ([H]) | 448.4 |
| C-H | CC(O)C1(F)[CH]C1S + hydrogen atom ([H]) | 456.6 |
| C-F | CC(O)[C]1CC1S + fluorine atom ([F]) | 499.8 |